Calculated conformers (isolated molecules, atoms numbered as in the SMILES, hydrogens last, machine-learned potential, ±0.1 kcal/mol)

C[S@](=O)C[C@](N)(C#N)CF:

conformer: shape | ΔE (kcal/mol)
1: C1-S2-C4-C5 86°; S2-C4-C5-N6 66°; C4-C5-N6-H16 -58°; C4-C5-C9-F10 62°; hydrogen bond N6-H···O3 2.02 Å | 0.00
2: C1-S2-C4-C5 165°; S2-C4-C5-N6 -75°; C4-C5-N6-H16 179°; C4-C5-C9-F10 53°; hydrogen bond N6-H···O3 2.09 Å | 0.56
3: C1-S2-C4-C5 90°; S2-C4-C5-N6 -48°; C4-C5-N6-H16 -171°; C4-C5-C9-F10 178°; hydrogen bond N6-H···O3 2.17 Å | 1.48
4: C1-S2-C4-C5 89°; S2-C4-C5-N6 66°; C4-C5-N6-H16 -61°; C4-C5-C9-F10 -52°; hydrogen bond N6-H···O3 2.03 Å | 1.59
5: C1-S2-C4-C5 176°; S2-C4-C5-N6 169°; C4-C5-N6-H16 65°; C4-C5-C9-F10 -63° | 2.44

C[S@](=O)C[C@@](N)(C#N)CF:

1: C1-S2-C4-C5 172°; S2-C4-C5-N6 -72°; C4-C5-N6-H16 167°; C4-C5-C9-F10 -62°; hydrogen bond N6-H···O3 2.07 Å | 0.00
2: C1-S2-C4-C5 169°; S2-C4-C5-N6 -73°; C4-C5-N6-H16 51°; C4-C5-C9-F10 51°; hydrogen bond N6-H···O3 2.07 Å | 1.57
3: C1-S2-C4-C5 171°; S2-C4-C5-N6 -66°; C4-C5-N6-H16 -71°; C4-C5-C9-F10 61°; hydrogen bond N6-H···O3 2.12 Å | 1.79
4: C1-S2-C4-C5 177°; S2-C4-C5-N6 51°; C4-C5-N6-H16 -174°; C4-C5-C9-F10 -178° | 1.83
5: C1-S2-C4-C5 97°; S2-C4-C5-N6 65°; C4-C5-N6-H16 -67°; C4-C5-C9-F10 -53°; hydrogen bond N6-H···O3 2.08 Å | 2.30

COc1ccc(S(=O)(=O)NCOC2CCCC2)cc1OC:

1: C1-O2-C3-C4 -1°; C5-C6-S7-O8 17°; C6-S7-N10-C11 68°; S7-N10-C11-O12 127°; N10-C11-O12-C13 -69° | 0.00
2: C1-O2-C3-C4 1°; C5-C6-S7-O8 -173°; C6-S7-N10-C11 77°; S7-N10-C11-O12 -141°; N10-C11-O12-C13 66° | 0.02
3: C1-O2-C3-C4 0°; C5-C6-S7-O8 -158°; C6-S7-N10-C11 72°; S7-N10-C11-O12 125°; N10-C11-O12-C13 -67° | 0.13
4: C1-O2-C3-C4 -115°; C5-C6-S7-O8 -167°; C6-S7-N10-C11 67°; S7-N10-C11-O12 -79°; N10-C11-O12-C13 -178° | 0.33
5: C1-O2-C3-C4 0°; C5-C6-S7-O8 -137°; C6-S7-N10-C11 -85°; S7-N10-C11-O12 75°; N10-C11-O12-C13 64° | 0.43

C=C[C@H]1C[C@H](N(C)C)CO1:

1: C1-C2-C3-C4 117°; C4-C5-N6-C7 -173° | 0.00
2: C1-C2-C3-C4 -114°; C4-C5-N6-C7 63° | 0.14
3: C1-C2-C3-C4 -122°; C4-C5-N6-C7 70° | 1.12
4: C1-C2-C3-C4 118°; C4-C5-N6-C7 72° | 1.47
5: C1-C2-C3-C4 18°; C4-C5-N6-C7 62° | 1.59

C=C[C@H]1C[C@@H](N(C)C)CO1:

1: C1-C2-C3-C4 117°; C4-C5-N6-C7 -63° | 0.00
2: C1-C2-C3-C4 -116°; C4-C5-N6-C7 176° | 0.29
3: C1-C2-C3-C4 -113°; C4-C5-N6-C7 -68° | 0.62
4: C1-C2-C3-C4 16°; C4-C5-N6-C7 -63° | 1.19
5: C1-C2-C3-C4 21°; C4-C5-N6-C7 67° | 1.58

N#Cc1ccc(C(=O)CCC(=O)CN)cc1:

1: C5-C6-C7-O8 -178°; C6-C7-C9-C10 180°; C7-C9-C10-C11 66°; C9-C10-C11-O12 33°; C10-C11-C13-N14 -176° | 0.00
2: C5-C6-C7-O8 176°; C6-C7-C9-C10 -178°; C7-C9-C10-C11 -64°; C9-C10-C11-O12 -41°; C10-C11-C13-N14 -31° | 1.26
3: C5-C6-C7-O8 0°; C6-C7-C9-C10 -180°; C7-C9-C10-C11 180°; C9-C10-C11-O12 -1°; C10-C11-C13-N14 -180° | 1.34